## Calculated electron affinities of radicals (gas phase, 298.15 K, ±0.02 eV)

radical,anion,electron affinity (eV)
CS(=O)(=O)[CH]SCC1CC1,CS(=O)(=O)[CH-]SCC1CC1,2.287
[CH2]S(=O)(=O)CSCC1CC1,[CH2-]S(=O)(=O)CSCC1CC1,2.374